## Effects of one substituent (calculated, gas phase, 298.15 K, ±1.8 kJ/mol)

### Bond dissociation enthalpy

substituent: molecule, product, bond dissociation enthalpy (kJ/mol)
- amino: Nc1cc2ccc([N+](=O)[O-])cc2o1, Nc1cc2c[c]c([N+](=O)[O-])cc2o1 + [H], 483.8
- methoxy: COc1cc2ccc([N+](=O)[O-])cc2o1, COc1cc2c[c]c([N+](=O)[O-])cc2o1 + [H], 484.1
- acetamido: CC(=O)Nc1cc2ccc([N+](=O)[O-])cc2o1, CC(=O)Nc1cc2c[c]c([N+](=O)[O-])cc2o1 + [H], 484.3
- tert-butyl: CC(C)(C)c1cc2ccc([N+](=O)[O-])cc2o1, CC(C)(C)c1cc2c[c]c([N+](=O)[O-])cc2o1 + [H], 484.3
- isopropyl: CC(C)c1cc2ccc([N+](=O)[O-])cc2o1, CC(C)c1cc2c[c]c([N+](=O)[O-])cc2o1 + [H], 484.4
- ethyl: CCc1cc2ccc([N+](=O)[O-])cc2o1, CCc1cc2c[c]c([N+](=O)[O-])cc2o1 + [H], 484.4
- hydroxy: O=[N+]([O-])c1ccc2cc(O)oc2c1, O=[N+]([O-])c1[c]cc2cc(O)oc2c1 + [H], 484.4
- cyclopropyl: O=[N+]([O-])c1ccc2cc(C3CC3)oc2c1, O=[N+]([O-])c1[c]cc2cc(C3CC3)oc2c1 + [H], 484.5
- methylthio: CSc1cc2ccc([N+](=O)[O-])cc2o1, CSc1cc2c[c]c([N+](=O)[O-])cc2o1 + [H], 484.5
- acetoxy: CC(=O)Oc1cc2ccc([N+](=O)[O-])cc2o1, CC(=O)Oc1cc2c[c]c([N+](=O)[O-])cc2o1 + [H], 484.5
- vinyl: C=Cc1cc2ccc([N+](=O)[O-])cc2o1, C=Cc1cc2c[c]c([N+](=O)[O-])cc2o1 + [H], 484.8
- H: O=[N+]([O-])c1ccc2ccoc2c1, O=[N+]([O-])c1[c]cc2ccoc2c1 + [H], 484.9
- hydroxymethyl: O=[N+]([O-])c1ccc2cc(CO)oc2c1, O=[N+]([O-])c1[c]cc2cc(CO)oc2c1 + [H], 484.9
- fluoro: O=[N+]([O-])c1ccc2cc(F)oc2c1, O=[N+]([O-])c1[c]cc2cc(F)oc2c1 + [H], 485.0
- bromo: O=[N+]([O-])c1ccc2cc(Br)oc2c1, O=[N+]([O-])c1[c]cc2cc(Br)oc2c1 + [H], 485.2
- methoxycarbonyl: COC(=O)c1cc2ccc([N+](=O)[O-])cc2o1, COC(=O)c1cc2c[c]c([N+](=O)[O-])cc2o1 + [H], 485.4
- acetyl: CC(=O)c1cc2ccc([N+](=O)[O-])cc2o1, CC(=O)c1cc2c[c]c([N+](=O)[O-])cc2o1 + [H], 485.4
- carbamoyl: NC(=O)c1cc2ccc([N+](=O)[O-])cc2o1, NC(=O)c1cc2c[c]c([N+](=O)[O-])cc2o1 + [H], 485.5
- formyl: O=Cc1cc2ccc([N+](=O)[O-])cc2o1, O=Cc1cc2c[c]c([N+](=O)[O-])cc2o1 + [H], 485.6
- carboxy: O=C(O)c1cc2ccc([N+](=O)[O-])cc2o1, O=C(O)c1cc2c[c]c([N+](=O)[O-])cc2o1 + [H], 485.6

substituent: molecule | product | bond dissociation enthalpy (kJ/mol)
- vinyl: C=CCCCCO | [CH2]C=C + [CH2]CCO | 312.2
- phenyl: OCCCCc1ccccc1 | [CH2]CCO + [CH2]c1ccccc1 | 324.0
- methylthio: CSCCCCO | [CH2]SC + [CH2]CCO | 341.7
- mercapto: OCCCCS | [CH2]CCO + [CH2]S | 348.5
- amino: NCCCCO | [CH2]N + [CH2]CCO | 356.2
- cyclopropyl: OCCCCC1CC1 | [CH2]CCO + [CH2]C1CC1 | 360.3
- hydroxy: OCCCCO | [CH2]O + [CH2]CCO | 368.6
- carboxy: O=C(O)CCCCO | [CH2]C(=O)O + [CH2]CCO | 368.7
- methyl: CCCCCO | [CH2]C + [CH2]CCO | 369.7
- methoxy: COCCCCO | [CH2]OC + [CH2]CCO | 370.7
- tert-butyl: CC(C)(C)CCCCO | [CH2]C(C)(C)C + [CH2]CCO | 371.4
- ethyl: CCCCCCO | [CH2]CC + [CH2]CCO | 371.6
- chloro: OCCCCCl | [CH2]CCO + [CH2]Cl | 372.9
- H: 1-butanol, CCCCO | [CH3] + [CH2]CCO | 374.1
- benzyl: OCCCCCc1ccccc1 | [CH2]CCO + [CH2]Cc1ccccc1 | 374.2
- hydroxymethyl: OCCCCCO | [CH2]CO + [CH2]CCO | 376.0
- aminomethyl: NCCCCCO | [CH2]CN + [CH2]CCO | 379.3
- nitro: O=[N+]([O-])CCCCO | [CH2][N+](=O)[O-] + [CH2]CCO | 384.8
- fluoro: OCCCCF | [CH2]CCO + [CH2]F | 386.5
- trifluoromethyl: OCCCCC(F)(F)F | [CH2]CCO + [CH2]C(F)(F)F | 389.9

### Proton affinity

substituent: molecule, product, proton affinity (kJ/mol)
- chloro: COC(O)(Cl)CF, C[OH+]C(O)(Cl)CF, 759.9
- trifluoromethoxy: COC(O)(CF)OC(F)(F)F, C[OH+]C(O)(CF)OC(F)(F)F, 760.7
- methylsulfonyl: COC(O)(CF)S(C)(=O)=O, C[OH+]C(O)(CF)S(C)(=O)=O, 783.4
- formyl: COC(O)(C=O)CF, C[OH+]C(O)(C=O)CF, 788.8
- H: COC(O)CF, C[OH+]C(O)CF, 794.8
- methyl: COC(C)(O)CF, C[OH+]C(C)(O)CF, 818.5